Computed positions (Å), relaxed molecules. Atoms in the order of the SMILES, hydrogens last

atom x y z
O1 -0.792 -0.274 -2.249
C2 -0.725 -0.771 -1.152
C3 -0.539 0.085 0.077
O4 -0.455 1.437 -0.270
C5 0.727 -0.327 0.831
O6 1.110 0.633 1.718
F7 1.724 -0.534 -0.116
H8 -0.791 -1.858 -1.003
H9 -1.390 -0.075 0.748
H10 -0.440 1.467 -1.237
H11 0.605 -1.266 1.367
H12 0.967 1.484 1.284

SMILES: O=C[C@H](O)[C@H](O)F

---

atom x y z
O1 -2.313 0.002 1.726
C2 -1.437 0.500 1.049
C3 -0.206 1.107 1.632
Si4 1.112 -0.171 2.093
C5 -1.608 0.505 -0.477
O6 -2.800 -0.144 -0.811
C7 -0.429 -0.133 -1.146
C8 0.678 0.474 -1.673
C9 1.648 -0.458 -2.130
C10 1.251 -1.750 -1.940
S11 -0.297 -1.844 -1.217
H12 0.242 1.826 0.946
H13 -0.484 1.612 2.557
H14 0.503 -1.195 2.957
H15 2.166 0.547 2.836
H16 1.694 -0.792 0.891
H17 -1.636 1.558 -0.785
H18 -3.222 -0.353 0.037
H19 0.787 1.546 -1.736
H20 2.584 -0.183 -2.591
H21 1.770 -2.651 -2.219

SMILES: O=C(C[SiH3])[C@H](O)c1cccs1